Calculated reaction energies (isolated molecules, 298.15 K, machine-learned potential, ±3 kJ/mol)

reaction: type; reaction enthalpy (kJ/mol); ΔG (kJ/mol)
CN(C)c1nnco1 + ClCl -> CN(CCl)c1nnco1 + Cl: chlorination of a saturated carbon; -130.1; -127.4
CN(C)c1nnco1 + O[N+](=O)[O-] -> CN(C)c1nnc([N+](=O)[O-])o1 + O: nitration of the aromatic ring with nitric acid; -77.2; -73.7
CN(C)c1nnco1 + ClCl -> CN(C)c1nnc(Cl)o1 + Cl: chlorination of the aromatic ring; -103.8; -102.0